Conformers (computed, isolated molecules, atoms numbered as in the SMILES, hydrogens last, ±0.1 kcal/mol):

CO[C@]12CCC[C@]1(C=O)CCN2:

| conformer | shape | relative energy (kcal/mol) |
| --- | --- | --- |
| 1 | C1-O2-C3-C4 -82°; C6-C7-C8-O9 2° | 0.00 |
| 2 | C1-O2-C3-C4 -76°; C6-C7-C8-O9 -167° | 0.28 |
| 3 | C1-O2-C3-C4 -81°; C6-C7-C8-O9 125°; hydrogen bond N12-H···O9 2.27 Å | 0.58 |
| 4 | C1-O2-C3-C4 -75°; C6-C7-C8-O9 0° | 1.21 |

CO[C@]12CCC[C@@]1(C=O)CCN2:

| conformer | shape | relative energy (kcal/mol) |
| --- | --- | --- |
| 1 | C1-O2-C3-C4 -56°; C6-C7-C8-O9 -6° | 0.00 |
| 2 | C1-O2-C3-C4 -65°; C6-C7-C8-O9 -7° | 0.88 |
| 3 | C1-O2-C3-C4 -65°; C6-C7-C8-O9 142° | 1.63 |
| 4 | C1-O2-C3-C4 -52°; C6-C7-C8-O9 -9° | 2.22 |
| 5 | C1-O2-C3-C4 -165°; C6-C7-C8-O9 133° | 3.62 |

CO[C@]12CCC[C@]1(S(C)(=O)=O)CCN2:

| conformer | shape | relative energy (kcal/mol) |
| --- | --- | --- |
| 1 | C1-O2-C3-C4 -82°; C6-C7-S8-C9 174° | 0.00 |
| 2 | C1-O2-C3-C4 -84°; C6-C7-S8-C9 -61° | 2.08 |
| 3 | C1-O2-C3-C4 5°; C6-C7-S8-C9 176° | 4.07 |

CO[C@]12CCC[C@@]1(S(C)(=O)=O)CCN2:

| conformer | shape | relative energy (kcal/mol) |
| --- | --- | --- |
| 1 | C1-O2-C3-C4 -65°; C6-C7-S8-C9 178° | 0.00 |
| 2 | C1-O2-C3-C4 -63°; C6-C7-S8-C9 -179° | 0.28 |
| 3 | C1-O2-C3-C4 -60°; C6-C7-S8-C9 -178° | 1.33 |
| 4 | C1-O2-C3-C4 -65°; C6-C7-S8-C9 -56° | 1.95 |
| 5 | C1-O2-C3-C4 -159°; C6-C7-S8-C9 61° | 2.38 |